Distorted molecules: computed positions (Å), displacements from the relaxed shape (Å), forces (kJ/mol/Å, ±0.9) and work on the way back, half of force times distance (kJ/mol); atoms in the order of the SMILES, hydrogens last

NCOCOCO

N1: at (1.596, -1.392, -0.692); moved by (0.177, -0.057, 0.059); force (-567.6, -84.9, -129.5); work (51.6)
C2: at (1.789, -0.424, 0.324); moved by (0.043, 0.012, 0.020); force (-100.1, -144.7, 107.6); work (1.9)
O3: at (0.845, 0.611, 0.519); moved by (-0.018, -0.077, 0.029); force (72.9, 168.2, -362.1); work (12.4)
C4: at (-0.344, 0.305, 1.073); moved by (-0.050, -0.078, -0.143); force (-222.4, 241.7, 347.5); work (28.7)
O5: at (-1.492, -0.335, 0.400); moved by (-0.237, -0.007, -0.079); force (399.5, -39.5, 129.3); work (52.3)
C6: at (-1.969, 0.423, -0.641); moved by (-0.096, -0.035, -0.127); force (664.6, 854.4, 327.6); work (67.7)
O7: at (-1.145, 0.759, -1.739); moved by (-0.058, 0.130, -0.085); force (447.5, -70.1, 92.6); work (21.5)
H8: at (1.611, -0.985, -1.668); moved by (0.175, -0.113, -0.020); force (-7.0, -31.4, 147.3); work (0.3)
H9: at (0.225, -1.637, -0.560); moved by (-0.266, 0.078, 0.066); force (482.4, 55.3, -68.0); work (64.2)
H10: at (1.808, -0.976, 1.275); moved by (0.029, 0.011, 0.029); force (26.6, 11.0, -7.6); work (-0.3)
H11: at (2.700, 0.017, 0.103); moved by (-0.017, 0.008, -0.007); force (165.6, 121.7, 8.1); work (0.9)
H12: at (-0.714, 1.313, 1.669); moved by (-0.008, -0.028, 0.129); force (24.8, -174.0, -232.4); work (12.7)
H13: at (0.057, -0.120, 1.956); moved by (0.112, 0.126, -0.119); force (-122.9, -247.8, 109.2); work (29.0)
H14: at (-2.772, -0.055, -0.793); moved by (-0.008, 0.023, 0.031); force (-612.0, -247.6, -253.4); work (4.3)
H15: at (-1.943, 1.620, -0.159); moved by (0.198, 0.195, -0.085); force (-163.6, -290.0, -65.9); work (41.7)
H16: at (-0.068, 1.038, -1.309); moved by (0.208, -0.025, 0.061); force (-488.1, -122.2, -150.2); work (53.8)

Sum of the work: 442.7 kJ/mol. Energy above the relaxed shape: 503.7 kJ/mol

COc1ccc(C[C@](O)(OC)C(=O)O)cc1

C1: at (-4.187, -1.514, -2.147); moved by (-0.051, -0.006, -0.032); force (421.4, 20.4, 189.3); work (13.8)
O2: at (-2.750, -1.925, -2.178); moved by (0.031, -0.018, 0.021); force (-135.3, 33.9, -27.3); work (2.7)
C3: at (-1.823, -1.029, -1.704); moved by (0.030, 0.012, 0.014); force (-187.5, -122.1, -52.5); work (3.9)
C4: at (-2.150, 0.163, -1.127); moved by (-0.005, -0.041, 0.044); force (-92.0, 105.8, -15.6); work (2.3)
C5: at (-1.128, 0.962, -0.677); moved by (-0.024, -0.045, 0.027); force (85.8, 250.5, 74.7); work (5.7)
C6: at (0.217, 0.601, -0.753); moved by (-0.005, 0.005, 0.016); force (8.4, -195.2, -69.7); work (1.1)
C7: at (1.326, 1.452, -0.265); moved by (0.002, -0.014, -0.035); force (33.0, 37.6, 44.9); work (1.0)
C8: at (1.928, 1.066, 1.064); moved by (0.044, 0.006, -0.072); force (-310.4, 284.8, 341.0); work (18.3)
O9: at (2.868, 1.967, 1.535); moved by (-0.033, 0.027, 0.042); force (191.7, -76.9, -319.0); work (10.9)
O10: at (2.348, -0.155, 0.979); moved by (-0.010, 0.099, -0.026); force (270.4, -480.3, 37.7); work (25.6)
C11: at (3.067, -0.710, 2.155); moved by (0.014, 0.028, 0.006); force (-42.1, -124.5, -88.0); work (2.3)
C12: at (0.800, 1.102, 2.236); moved by (-0.007, -0.004, -0.005); force (26.8, -10.1, -86.8); work (-0.1)
O13: at (0.797, 1.940, 3.081); moved by (0.008, -0.034, 0.008); force (10.0, 83.6, 78.7); work (1.1)
O14: at (-0.090, 0.111, 2.255); moved by (-0.003, -0.009, 0.030); force (64.6, -138.6, -242.7); work (3.1)
C15: at (0.510, -0.689, -1.337); moved by (0.015, -0.032, -0.006); force (-124.0, 146.4, 20.4); work (3.3)
C16: at (-0.522, -1.448, -1.836); moved by (0.003, 0.019, -0.037); force (62.0, -42.8, 28.6); work (0.8)
H17: at (-4.427, -1.348, -1.137); moved by (0.006, -0.009, -0.059); force (-45.9, 35.1, 128.6); work (4.1)
H18: at (-4.305, -0.659, -2.694); moved by (0.011, -0.056, 0.002); force (-36.9, 207.2, -145.2); work (6.1)
H19: at (-4.728, -2.283, -2.490); moved by (-0.014, 0.043, 0.039); force (-159.0, -274.1, -142.9); work (7.6)
H20: at (-3.151, 0.610, -1.136); moved by (0.010, 0.050, -0.038); force (36.8, -61.3, 11.4); work (1.6)
H21: at (-1.386, 2.014, -0.306); moved by (-0.043, 0.042, -0.031); force (41.6, -162.1, -38.0); work (3.7)
H22: at (1.008, 2.466, -0.148); moved by (0.023, -0.032, -0.008); force (-15.3, 70.9, -15.9); work (1.2)
H23: at (2.193, 1.407, -0.891); moved by (0.006, -0.054, 0.006); force (31.8, 15.7, -85.1); work (0.6)
H24: at (2.654, 2.395, 2.320); moved by (0.054, 0.000, 0.029); force (-125.5, 79.6, 199.2); work (0.5)
H25: at (2.425, -0.672, 3.047); moved by (0.006, 0.041, 0.008); force (23.8, 24.8, -25.1); work (-0.5)
H26: at (4.010, -0.196, 2.281); moved by (0.059, -0.044, -0.047); force (-7.4, 29.6, 12.9); work (1.2)
H27: at (3.316, -1.819, 1.976); moved by (-0.001, -0.052, 0.048); force (-66.9, 172.8, -20.2); work (4.9)
H28: at (0.108, -0.408, 1.388); moved by (0.003, 0.050, -0.085); force (-69.7, 84.3, 196.3); work (6.3)
H29: at (1.484, -1.070, -1.487); moved by (-0.035, -0.073, -0.094); force (97.5, 7.1, 19.4); work (2.9)
H30: at (-0.361, -2.416, -2.284); moved by (-0.043, 0.017, -0.048); force (12.4, -1.8, -8.9); work (0.1)

Sum of the work: 136.1 kJ/mol. Energy above the relaxed shape: 134.5 kJ/mol

C[Si](C)(C)[C@H](O)COP(=O)(O)O

C1: at (-1.021, 2.417, -0.533); moved by (0.018, -0.014, 0.001); force (-22.7, 49.8, 63.1); work (0.5)
Si2: at (-1.273, 0.604, -0.296); moved by (0.021, 0.007, -0.010); force (-77.4, -26.3, 68.5); work (1.2)
C3: at (-2.830, 0.042, -1.171); moved by (0.000, 0.025, -0.002); force (-82.2, -8.4, 39.9); work (0.1)
C4: at (-1.412, 0.182, 1.542); moved by (-0.004, -0.008, 0.014); force (-105.1, 211.5, -57.6); work (1.0)
C5: at (0.176, -0.303, -1.088); moved by (-0.003, -0.017, 0.024); force (-6.0, 152.3, -208.7); work (3.8)
O6: at (0.117, -1.640, -0.779); moved by (-0.009, 0.035, -0.043); force (-60.3, -144.6, 140.6); work (5.3)
C7: at (1.533, 0.324, -0.862); moved by (-0.020, 0.031, -0.032); force (74.5, -223.5, 131.8); work (6.3)
O8: at (1.891, 0.130, 0.562); moved by (-0.016, -0.037, 0.006); force (-53.8, 130.9, -57.6); work (2.2)
P9: at (2.397, -1.247, 1.085); moved by (-0.024, -0.003, 0.015); force (216.7, -22.0, -56.5); work (3.0)
O10: at (3.053, -2.014, 0.010); moved by (0.017, 0.027, 0.000); force (-41.2, 4.0, 42.5); work (0.3)
O11: at (1.212, -1.898, 1.833); moved by (-0.004, -0.015, -0.010); force (32.1, -18.8, 114.7); work (0.5)
O12: at (3.357, -0.889, 2.309); moved by (0.012, -0.010, 0.020); force (-68.2, -11.5, -35.2); work (0.7)
H13: at (-1.924, 2.968, -0.212); moved by (0.001, -0.014, 0.006); force (38.2, -22.3, -2.5); work (-0.2)
H14: at (-0.166, 2.793, 0.044); moved by (0.030, -0.004, -0.009); force (-19.7, -3.8, -9.3); work (0.2)
H15: at (-0.870, 2.666, -1.566); moved by (-0.014, -0.010, 0.016); force (15.2, 12.3, -57.7); work (0.6)
H16: at (-3.768, 0.470, -0.719); moved by (-0.043, 0.016, 0.004); force (92.4, -24.5, -35.8); work (2.3)
H17: at (-2.935, -1.050, -1.092); moved by (-0.016, 0.018, 0.013); force (9.1, 23.6, -2.8); work (-0.1)
H18: at (-2.830, 0.289, -2.232); moved by (-0.016, -0.004, -0.008); force (1.6, 6.0, -1.4); work (0.0)
H19: at (-1.614, -0.829, 1.703); moved by (0.016, 0.037, 0.016); force (-36.3, -164.6, 22.1); work (3.2)
H20: at (-0.498, 0.426, 2.035); moved by (-0.012, -0.001, -0.021); force (61.4, 24.2, 47.6); work (0.9)
H21: at (-2.258, 0.775, 2.015); moved by (-0.038, 0.011, 0.036); force (96.3, -60.4, -54.9); work (3.2)
H22: at (0.005, -0.252, -2.199); moved by (-0.023, -0.057, -0.002); force (5.5, 52.2, 52.1); work (1.6)
H23: at (0.874, -2.086, -1.126); moved by (-0.007, 0.047, 0.000); force (84.3, -56.0, -41.8); work (1.6)
H24: at (2.345, -0.169, -1.416); moved by (0.028, 0.041, 0.009); force (-37.7, 10.3, -7.2); work (0.3)
H25: at (1.546, 1.356, -1.044); moved by (-0.023, -0.001, 0.011); force (-5.4, 134.1, -13.1); work (0.1)
H26: at (0.513, -2.022, 1.207); moved by (0.018, -0.011, 0.000); force (-98.1, -20.0, -69.0); work (0.8)
H27: at (4.284, -0.938, 2.061); moved by (0.013, 0.018, 0.012); force (-13.4, -4.5, -11.7); work (0.2)

Sum of the work: 39.7 kJ/mol. Energy above the relaxed shape: 39.4 kJ/mol